## Computed conformers of O=S(=O)(N[C@H]1OCS[C@H]2NC[C@H]3CCCC[C@@]312)c1ccncc1 (isolated molecules, atoms numbered as in the SMILES, hydrogens last, ±0.004 eV)

{"conformer": "1", "shape": "O1-S2-N4-C5 53°; S2-N4-C5-O6 88°; O1-S2-C18-C19 166°; N4 on C5 equatorial; N10 on C9 equatorial; C16 on C17 axial; C12 on C17 equatorial; C11 on C12 axial; C5 on C17 axial; C9 on C17 equatorial", "energy_above_the_lowest_ev": 0.000}
{"conformer": "2", "shape": "O1-S2-N4-C5 180°; S2-N4-C5-O6 81°; O1-S2-C18-C19 -147°; N4 on C5 equatorial; N10 on C9 equatorial; C16 on C17 axial; C12 on C17 equatorial; C11 on C12 axial; C5 on C17 axial; C9 on C17 equatorial", "energy_above_the_lowest_ev": 0.001}
{"conformer": "3", "shape": "O1-S2-N4-C5 -145°; S2-N4-C5-O6 94°; O1-S2-C18-C19 -25°; N4 on C5 equatorial; N10 on C9 equatorial; C16 on C17 axial; C12 on C17 equatorial; C11 on C12 axial; C5 on C17 axial; C9 on C17 equatorial", "energy_above_the_lowest_ev": 0.064}
{"conformer": "4", "shape": "O1-S2-N4-C5 -13°; S2-N4-C5-O6 94°; O1-S2-C18-C19 -159°; N4 on C5 equatorial; N10 on C9 equatorial; C16 on C17 axial; C12 on C17 equatorial; C11 on C12 axial; C5 on C17 axial; C9 on C17 equatorial", "energy_above_the_lowest_ev": 0.065}
{"conformer": "5", "shape": "O1-S2-N4-C5 -11°; S2-N4-C5-O6 95°; O1-S2-C18-C19 25°; N4 on C5 equatorial; N10 on C9 equatorial; C16 on C17 axial; C12 on C17 equatorial; C11 on C12 axial; C5 on C17 axial; C9 on C17 equatorial", "energy_above_the_lowest_ev": 0.102}